Computed deprotonation enthalpies (isolated molecules, 298.15 K, from a machine-learned potential, ±0.5 kcal/mol)

O=C(CO)OCS:

| ion formed | atom | deprotonation enthalpy (kcal/mol) |
| --- | --- | --- |
| O=C(CO)OC[S-] | S | 339.9 |
| O=C([CH-]O)OCS | C | 362.8 |
| O=C(C[O-])OCS | O | 366.2 |

O=C(COC(F)(F)F)OCCO:

| ion formed | atom | deprotonation enthalpy (kcal/mol) |
| --- | --- | --- |
| O=C([CH-]OC(F)(F)F)OCCO | C | 348.4 |
| O=C(COC(F)(F)F)OCC[O-] | O | 366.3 |